Conformers, calculated (gas phase, atoms numbered as in the SMILES, hydrogens last, ±0.004 eV)

C[Si](C)(C)CC(=O)/N=C\[SiH3]

conformer: shape | relative energy (eV)
- 1: C1-Si2-C5-C6 -58°; Si2-C5-C6-O7 -87°; C5-C6-N8-C9 165° | 0.000
- 2: C1-Si2-C5-C6 54°; Si2-C5-C6-O7 -90°; C5-C6-N8-C9 168° | 0.001
- 3: C1-Si2-C5-C6 -60°; Si2-C5-C6-O7 -92°; C5-C6-N8-C9 -166° | 0.003
- 4: C1-Si2-C5-C6 -169°; Si2-C5-C6-O7 -87°; C5-C6-N8-C9 -169° | 0.004
- 5: C1-Si2-C5-C6 -57°; Si2-C5-C6-O7 -89°; C5-C6-N8-C9 -160° | 0.005

C[Si](C)(C)CC(=O)/N=C\c1ccc(N)cc1

- 1: C1-Si2-C5-C6 -76°; Si2-C5-C6-O7 -96°; C5-C6-N8-C9 91°; N8-C9-C10-C11 13°; C12-C13-N14-H31 158° | 0.000
- 2: C1-Si2-C5-C6 -68°; Si2-C5-C6-O7 -91°; C5-C6-N8-C9 91°; N8-C9-C10-C11 -165°; C12-C13-N14-H31 -24° | 0.001
- 3: C1-Si2-C5-C6 178°; Si2-C5-C6-O7 83°; C5-C6-N8-C9 -94°; N8-C9-C10-C11 166°; C12-C13-N14-H31 24° | 0.006
- 4: C1-Si2-C5-C6 66°; Si2-C5-C6-O7 -15°; C5-C6-N8-C9 -86°; N8-C9-C10-C11 164°; C12-C13-N14-H31 24° | 0.053
- 5: C1-Si2-C5-C6 68°; Si2-C5-C6-O7 -16°; C5-C6-N8-C9 -85°; N8-C9-C10-C11 -18°; C12-C13-N14-H31 24° | 0.057

Cc1ccc(/C=N/C(=O)CC(C)(C)C)cc1

- 1: C4-C5-C6-N7 0°; C6-N7-C8-O9 -43°; N7-C8-C10-C11 96°; C8-C10-C11-C12 -176° | 0.000
- 2: C4-C5-C6-N7 -179°; C6-N7-C8-O9 -41°; N7-C8-C10-C11 -178°; C8-C10-C11-C12 179° | 0.003
- 3: C4-C5-C6-N7 -180°; C6-N7-C8-O9 -44°; N7-C8-C10-C11 96°; C8-C10-C11-C12 -178° | 0.004
- 4: C4-C5-C6-N7 -1°; C6-N7-C8-O9 40°; N7-C8-C10-C11 88°; C8-C10-C11-C12 58° | 0.023

Cc1ccc(/C=N\C(=O)CC(C)(C)C)cc1

- 1: C4-C5-C6-N7 -159°; C6-N7-C8-O9 -100°; N7-C8-C10-C11 179°; C8-C10-C11-C12 -63° | 0.000
- 2: C4-C5-C6-N7 20°; C6-N7-C8-O9 -99°; N7-C8-C10-C11 179°; C8-C10-C11-C12 178° | 0.000
- 3: C4-C5-C6-N7 -157°; C6-N7-C8-O9 -101°; N7-C8-C10-C11 -179°; C8-C10-C11-C12 177° | 0.001
- 4: C4-C5-C6-N7 162°; C6-N7-C8-O9 98°; N7-C8-C10-C11 -96°; C8-C10-C11-C12 58° | 0.027
- 5: C4-C5-C6-N7 18°; C6-N7-C8-O9 -99°; N7-C8-C10-C11 76°; C8-C10-C11-C12 169° | 0.030